# Computed reaction enthalpies from bond strengths (gas phase, 298.15 K, bond dissociation enthalpies in kJ/mol, machine-learned potential, ±2 kJ/mol)

NCOCCCO + OO -> NO + OCCCOCO; broken N-C in NCOCCCO 366.4, O-O in OO 209.5; formed N-O in NO 265.9, C-O in OCCCOCO 410.0; ΔH 575.9 - 675.9 = -100.0 kJ/mol

O=C(O)CCOCCc1ccccc1 + O -> OCCc1ccccc1 + O=C(O)CCO; broken C-O in O=C(O)CCOCCc1ccccc1 363.1, O-H in O 496.4; formed C-O in OCCc1ccccc1 400.5, O-H in O=C(O)CCO 450.6; ΔH 859.5 - 851.1 = 8.4 kJ/mol